**Geometry of N#Cc1ccc([C@@H]2C[C@@H]3CCC[C@H]2C3)cc1, C15H17N (computed, isolated molecules, Å, at the energy minimum)**

33
N#Cc1ccc([C@@H]2C[C@@H]3CCC[C@H]2C3)cc1 C15H17N
C -1.9732 0.1754 -0.0734
H 1.0552 0.2294 -1.8031
C -0.7293 -0.8219 -2.4713
C 0.2619 -1.1171 -0.2368
C 2.1352 1.1689 2.9102
C 2.0744 0.4542 0.6116
C 2.7584 1.9128 3.9656
H 1.3241 -1.4751 -2.1155
C 0.9106 -0.2821 0.8407
C 0.6089 -0.7603 -1.7100
H -3.0476 0.0177 -0.2020
C -1.2858 -1.1873 -0.2050
C -1.3931 0.5572 -2.5117
C 0.9793 0.4279 3.1634
C 0.3840 -0.2881 2.1376
H -0.5069 -0.8630 2.3488
H -2.3993 0.4514 -2.9263
H -2.1036 2.0591 -1.1243
H -1.8334 0.5891 0.9261
H -0.6014 -1.2025 -3.4845
H -1.6334 -1.8533 0.5864
N 3.2612 2.5129 4.8194
H 3.5856 1.7393 1.4368
H -1.2186 -2.7832 -1.6729
C -1.5721 -1.7525 -1.5967
H 2.5239 0.4625 -0.3705
H 0.6052 -2.1424 -0.0659
C -1.4673 1.1736 -1.1142
H -0.8401 1.2209 -3.1796
H -2.6320 -1.7329 -1.8529
H 0.5578 0.4171 4.1580
H -0.4731 1.5169 -0.8177
C 2.6845 1.1755 1.6296

Rotational constants (GHz): 1.462, 0.278, 0.273